# Reaction enthalpies from bond strengths (computed, isolated molecules, 298.15 K, bond dissociation enthalpies in kJ/mol, ±2 kJ/mol)

c1nc2c([nH]1)OCNC2 + ClCl → Cl + ClC1NCc2nc[nH]c2O1: ΔH -129.6 kJ/mol
  broken: H-C in c1nc2c([nH]1)OCNC2 404.1, Cl-Cl in ClCl 242.0
  formed: H-Cl in Cl 431.1, C-Cl in ClC1NCc2nc[nH]c2O1 344.6

c1nc2c(o1)CCCO2 + ClCl → Cl + ClC1CCOc2ncoc21: ΔH -126.1 kJ/mol
  broken: H-C in c1nc2c(o1)CCCO2 352.9, Cl-Cl in ClCl 242.0
  formed: H-Cl in Cl 431.1, C-Cl in ClC1CCOc2ncoc21 289.9